# Bonds broken and formed (computed, isolated molecules, 298.15 K, bond dissociation enthalpies in kJ/mol, from a machine-learned potential, ±2 kJ/mol)

CSc1cc(C(C)(C)C)cc(Br)n1 + methane (C) → bromomethane (CBr) + CSc1cc(C(C)(C)C)ccn1
Broken: Br-C in CSc1cc(C(C)(C)C)cc(Br)n1 328.6, C-H in methane (C) 438.0
Formed: Br-C in bromomethane (CBr) 293.5, C-H in CSc1cc(C(C)(C)C)ccn1 450.7
ΔH = 766.6 - 744.2 = 22.4 kJ/mol